Computed bonds broken and formed (isolated molecules, 298.15 K, bond dissociation enthalpies in kJ/mol, machine-learned potential, ±3 kJ/mol)

CC(=O)Oc1nc(-c2ccccc2)co1 + hydrogen fluoride, F → CC(=O)Oc1nc(F)co1 + benzene, c1ccccc1
Broken: C-C in CC(=O)Oc1nc(-c2ccccc2)co1 529, F-H in hydrogen fluoride, F 570
Formed: C-F in CC(=O)Oc1nc(F)co1 542, C-H in benzene, c1ccccc1 471
ΔH = 1099 - 1013 = 86 kJ/mol